# Acidities of O=C(O)N1CCOC(c2ccccc2)C1, computed (gas phase, 298.15 K, ±0.6 kcal/mol)

ion formed: atom, deprotonation enthalpy (kcal/mol)
- O=C([O-])N1CCOC(c2ccccc2)C1: O, 339.2